# Conformers, computed (isolated molecules, atoms numbered as in the SMILES, hydrogens last, machine-learned potential, ±0.1 kcal/mol)

## COC(=O)O[C@@H](c1ccc(F)c(C)c1)c1nnon1

conformer	shape	relative energy (kcal/mol)
1	C1-O2-C3-O4 0°; O2-C3-O5-C6 -174°; C3-O5-C6-C7 78°; O5-C6-C7-C8 -132°; O5-C6-C15-N16 -61°	0.00
2	C1-O2-C3-O4 0°; O2-C3-O5-C6 -176°; C3-O5-C6-C7 79°; O5-C6-C7-C8 50°; O5-C6-C15-N16 -59°	0.05
3	C1-O2-C3-O4 2°; O2-C3-O5-C6 178°; C3-O5-C6-C7 166°; O5-C6-C7-C8 65°; O5-C6-C15-N16 163°	0.37
4	C1-O2-C3-O4 1°; O2-C3-O5-C6 178°; C3-O5-C6-C7 166°; O5-C6-C7-C8 46°; O5-C6-C15-N16 163°	0.39
5	C1-O2-C3-O4 0°; O2-C3-O5-C6 179°; C3-O5-C6-C7 171°; O5-C6-C7-C8 -139°; O5-C6-C15-N16 -41°	0.41

## COC(=O)O[C@@H](c1nnc(S)s1)[N+](=O)[O-]

conformer	shape	relative energy (kcal/mol)
1	C1-O2-C3-O4 2°; O2-C3-O5-C6 178°; C3-O5-C6-C7 171°; O5-C6-C7-N8 -127°; N9-C10-S11-H20 0°	0.00
2	C1-O2-C3-O4 1°; O2-C3-O5-C6 177°; C3-O5-C6-C7 172°; O5-C6-C7-N8 -127°; N9-C10-S11-H20 -177°	0.95
3	C1-O2-C3-O4 1°; O2-C3-O5-C6 174°; C3-O5-C6-C7 164°; O5-C6-C7-N8 56°; N9-C10-S11-H20 0°	2.29
4	C1-O2-C3-O4 177°; O2-C3-O5-C6 177°; C3-O5-C6-C7 170°; O5-C6-C7-N8 -125°; N9-C10-S11-H20 0°	3.54
5	C1-O2-C3-O4 0°; O2-C3-O5-C6 -179°; C3-O5-C6-C7 87°; O5-C6-C7-N8 -144°; N9-C10-S11-H20 0°	3.54

## COC(=O)O[C@@H]1C[C@@H](F)[C@@H](O)[C@H](P(C)C)[C@@H]1OC

conformer	shape	relative energy (kcal/mol)
1	C1-O2-C3-O4 0°; O2-C3-O5-C6 -178°; C3-O5-C6-C7 -159°; C8-C10-O11-H27 52°; C10-C12-P13-C14 79°; O5 on C6 equatorial; F9 on C8 axial; O11 on C10 equatorial; P13 on C12 equatorial; O17 on C16 axial	0.00
2	C1-O2-C3-O4 1°; O2-C3-O5-C6 -179°; C3-O5-C6-C7 -159°; C8-C10-O11-H27 -73°; C10-C12-P13-C14 -165°; O5 on C6 equatorial; F9 on C8 axial; O11 on C10 equatorial; P13 on C12 equatorial; O17 on C16 axial	2.80
3	C1-O2-C3-O4 1°; O2-C3-O5-C6 -179°; C3-O5-C6-C7 -86°; C8-C10-O11-H27 -55°; C10-C12-P13-C14 86°; O5 on C6 axial; F9 on C8 equatorial; O11 on C10 axial; P13 on C12 axial; O17 on C16 equatorial	3.32
4	C1-O2-C3-O4 -1°; O2-C3-O5-C6 -172°; C3-O5-C6-C7 -137°; C8-C10-O11-H27 -52°; C10-C12-P13-C14 -28°; O5 on C6 axial; F9 on C8 equatorial; O11 on C10 axial; P13 on C12 axial; O17 on C16 equatorial	4.42
5	C1-O2-C3-O4 -178°; O2-C3-O5-C6 -179°; C3-O5-C6-C7 -82°; C8-C10-O11-H27 -54°; C10-C12-P13-C14 76°; O5 on C6 axial; F9 on C8 equatorial; O11 on C10 axial; P13 on C12 axial; O17 on C16 equatorial	5.65

## COC(=O)O[C@@H]1C[C@@H](F)[C@@H](O)[C@H](P(C)C)[C@H]1OC

conformer	shape	relative energy (kcal/mol)
1	C1-O2-C3-O4 0°; O2-C3-O5-C6 180°; C3-O5-C6-C7 -159°; C8-C10-O11-H27 90°; C10-C12-P13-C14 180°; O5 on C6 axial; F9 on C8 equatorial; O11 on C10 axial; P13 on C12 axial; O17 on C16 axial; hydrogen bond O11-H···O17 1.95 Å	0.00
2	C1-O2-C3-O4 0°; O2-C3-O5-C6 -178°; C3-O5-C6-C7 -84°; C8-C10-O11-H27 169°; C10-C12-P13-C14 156°; O5 on C6 equatorial; F9 on C8 axial; O11 on C10 equatorial; P13 on C12 equatorial; O17 on C16 equatorial	0.33
3	C1-O2-C3-O4 0°; O2-C3-O5-C6 -179°; C3-O5-C6-C7 -83°; C8-C10-O11-H27 50°; C10-C12-P13-C14 42°; O5 on C6 equatorial; F9 on C8 axial; O11 on C10 equatorial; P13 on C12 equatorial; O17 on C16 equatorial	0.67
4	C1-O2-C3-O4 -1°; O2-C3-O5-C6 -179°; C3-O5-C6-C7 64°; C8-C10-O11-H27 170°; C10-C12-P13-C14 -100°; O5 on C6 equatorial; F9 on C8 axial; O11 on C10 equatorial; P13 on C12 equatorial; O17 on C16 equatorial	1.31

## COC(=O)O[C@@H]1C[C@@H](F)[C@H](O)[C@H](P(C)C)[C@H]1OC

conformer	shape	relative energy (kcal/mol)
1	C1-O2-C3-O4 0°; O2-C3-O5-C6 -178°; C3-O5-C6-C7 -86°; C8-C10-O11-H27 -164°; C10-C12-P13-C14 157°; O5 on C6 equatorial; F9 on C8 axial; O11 on C10 axial; P13 on C12 equatorial; O17 on C16 equatorial	0.00
2	C1-O2-C3-O4 1°; O2-C3-O5-C6 -179°; C3-O5-C6-C7 -83°; C8-C10-O11-H27 161°; C10-C12-P13-C14 150°; O5 on C6 equatorial; F9 on C8 axial; O11 on C10 axial; P13 on C12 equatorial; O17 on C16 equatorial	0.73
3	C1-O2-C3-O4 1°; O2-C3-O5-C6 2°; C3-O5-C6-C7 -86°; C8-C10-O11-H27 -163°; C10-C12-P13-C14 56°; O5 on C6 equatorial; F9 on C8 axial; O11 on C10 axial; P13 on C12 equatorial; O17 on C16 equatorial	2.78
4	C1-O2-C3-O4 3°; O2-C3-O5-C6 23°; C3-O5-C6-C7 -146°; C8-C10-O11-H27 -164°; C10-C12-P13-C14 159°; O5 on C6 equatorial; F9 on C8 axial; O11 on C10 axial; P13 on C12 equatorial; O17 on C16 equatorial	3.08

## COC(=O)O[C@@H]1C[C@@H]1CN(C)/C=C/c1ccccc1

conformer	shape	relative energy (kcal/mol)
1	C1-O2-C3-O4 -3°; O2-C3-O5-C6 -169°; C3-O5-C6-C7 162°; C7-C8-C9-N10 -135°; C8-C9-N10-C11 173°	0.00
2	C1-O2-C3-O4 -1°; O2-C3-O5-C6 178°; C3-O5-C6-C7 -92°; C7-C8-C9-N10 93°; C8-C9-N10-C11 -68°	1.09
3	C1-O2-C3-O4 0°; O2-C3-O5-C6 177°; C3-O5-C6-C7 -88°; C7-C8-C9-N10 78°; C8-C9-N10-C11 63°	1.14
4	C1-O2-C3-O4 -1°; O2-C3-O5-C6 178°; C3-O5-C6-C7 -90°; C7-C8-C9-N10 93°; C8-C9-N10-C11 -71°	1.91
5	C1-O2-C3-O4 -179°; O2-C3-O5-C6 180°; C3-O5-C6-C7 149°; C7-C8-C9-N10 -15°; C8-C9-N10-C11 84°	2.80